Computed reaction enthalpies from bond strengths (isolated molecules, 298.15 K, bond dissociation enthalpies in kJ/mol, ±2 kJ/mol)

N#Cc1cccc(C(=O)O)n1 + bromine (BrBr) -> O=C(O)Br + N#Cc1cccc(Br)n1; broken C-C in N#Cc1cccc(C(=O)O)n1 425, Br-Br in bromine (BrBr) 192; formed C-Br in O=C(O)Br 288, C-Br in N#Cc1cccc(Br)n1 323; ΔH 617 - 611 = 6 kJ/mol